Calculated isomers (gas phase, 298.15 K, machine-learned potential, ±0.3 kcal/mol):

C19H16N2O2:

isomer,relative enthalpy (kcal/mol)
CC(=O)c1ccccc1Nc1cc(/C=N/O)c2ccccc2c1,0.0
CC(=O)c1ccccc1Nc1cc(/C=N\O)c2ccccc2c1,1.4

C9H10O2S:

isomer,relative enthalpy (kcal/mol)
O[C@H](/C=C/c1cccs1)[C@@H]1CO1,0.0
O[C@H](/C=C/c1cccs1)[C@H]1CO1,0.7
O[C@H](/C=C\c1cccs1)[C@H]1CO1,2.4
O[C@H](/C=C\c1cccs1)[C@@H]1CO1,2.4